# Bond lengths and angles (computed, isolated molecules, atoms numbered as in the SMILES, hydrogens last)

## Fc1ccc(C=C=CC[SiH3])cc1

| bond | length (Å) |
| --- | --- |
| F1-C2 | 1.344 |
| C2:C3 | 1.385 |
| C3:C4 | 1.386 |
| C4:C5 | 1.399 |
| C5-C6 | 1.471 |
| C6=C7 | 1.314 |
| C7=C8 | 1.308 |
| C8-C9 | 1.505 |
| C9-Si10 | 1.878 |
| C5:C11 | 1.395 |
| C11:C12 | 1.391 |
| C12:C2 | 1.381 |

| angle | value (degrees) |
| --- | --- |
| F1-C2-C3 | 118.8 |
| F1-C2-C12 | 119.0 |
| C3-C2-C12 | 122.2 |
| C2-C3-C4 | 118.7 |
| C3-C4-C5 | 120.9 |
| C4-C5-C6 | 121.9 |
| C4-C5-C11 | 118.7 |
| C6-C5-C11 | 119.4 |
| C5-C6-C7 | 124.9 |
| C6-C7-C8 | 179.1 |
| C7-C8-C9 | 124.5 |
| C8-C9-Si10 | 110.5 |
| C5-C11-C12 | 121.2 |
| C11-C12-C2 | 118.4 |

## Fc1ccc(C=C=CCc2ccc(Cl)cc2)cc1

| bond | length (Å) |
| --- | --- |
| F1-C2 | 1.343 |
| C2:C3 | 1.381 |
| C3:C4 | 1.391 |
| C4:C5 | 1.395 |
| C5-C6 | 1.472 |
| C6=C7 | 1.314 |
| C7=C8 | 1.307 |
| C8-C9 | 1.511 |
| C9-C10 | 1.509 |
| C10:C11 | 1.392 |
| C11:C12 | 1.392 |
| C12:C13 | 1.386 |
| C13-Cl14 | 1.732 |
| C13:C15 | 1.390 |
| C15:C16 | 1.388 |
| C5:C17 | 1.399 |
| C17:C18 | 1.386 |
| C18:C2 | 1.385 |
| C16:C10 | 1.396 |

| angle | value (degrees) |
| --- | --- |
| F1-C2-C3 | 119.0 |
| F1-C2-C18 | 118.8 |
| C3-C2-C18 | 122.2 |
| C2-C3-C4 | 118.4 |
| C3-C4-C5 | 121.1 |
| C4-C5-C6 | 119.5 |
| C4-C5-C17 | 118.7 |
| C6-C5-C17 | 121.8 |
| C5-C6-C7 | 124.3 |
| C6-C7-C8 | 177.3 |
| C7-C8-C9 | 123.5 |
| C8-C9-C10 | 110.9 |
| C9-C10-C11 | 121.4 |
| C9-C10-C16 | 119.9 |

## N#CC=C=CCB(O)O

| bond | length (Å) |
| --- | --- |
| N1#C2 | 1.158 |
| C2-C3 | 1.432 |
| C3=C4 | 1.315 |
| C4=C5 | 1.303 |
| C5-C6 | 1.503 |
| C6-B7 | 1.581 |
| B7-O8 | 1.365 |
| B7-O9 | 1.358 |

| angle | value (degrees) |
| --- | --- |
| N1-C2-C3 | 178.5 |
| C2-C3-C4 | 121.7 |
| C3-C4-C5 | 179.3 |
| C4-C5-C6 | 124.2 |
| C5-C6-B7 | 113.4 |
| C6-B7-O8 | 123.1 |
| C6-B7-O9 | 118.7 |
| O8-B7-O9 | 118.1 |

## N#CC=C=CCC(=O)O

| bond | length (Å) |
| --- | --- |
| N1#C2 | 1.158 |
| C2-C3 | 1.431 |
| C3=C4 | 1.314 |
| C4=C5 | 1.303 |
| C5-C6 | 1.499 |
| C6-C7 | 1.507 |
| C7=O8 | 1.201 |
| C7-O9 | 1.346 |

| angle | value (degrees) |
| --- | --- |
| N1-C2-C3 | 178.5 |
| C2-C3-C4 | 121.7 |
| C3-C4-C5 | 179.5 |
| C4-C5-C6 | 123.1 |
| C5-C6-C7 | 111.6 |
| C6-C7-O8 | 125.7 |
| C6-C7-O9 | 111.0 |
| O8-C7-O9 | 123.3 |

## N#CC=C=CCC(F)F

| bond | length (Å) |
| --- | --- |
| N1#C2 | 1.158 |
| C2-C3 | 1.431 |
| C3=C4 | 1.314 |
| C4=C5 | 1.303 |
| C5-C6 | 1.503 |
| C6-C7 | 1.508 |
| C7-F8 | 1.356 |
| C7-F9 | 1.360 |

| angle | value (degrees) |
| --- | --- |
| N1-C2-C3 | 178.7 |
| C2-C3-C4 | 121.6 |
| C3-C4-C5 | 179.0 |
| C4-C5-C6 | 123.4 |
| C5-C6-C7 | 111.1 |
| C6-C7-F8 | 109.5 |
| C6-C7-F9 | 109.7 |
| F8-C7-F9 | 107.2 |

## N#CC=C=CCC1CCC1

| bond | length (Å) |
| --- | --- |
| N1#C2 | 1.158 |
| C2-C3 | 1.431 |
| C3=C4 | 1.315 |
| C4=C5 | 1.303 |
| C5-C6 | 1.504 |
| C6-C7 | 1.518 |
| C7-C8 | 1.545 |
| C8-C9 | 1.545 |
| C9-C10 | 1.545 |
| C10-C7 | 1.545 |

| angle | value (degrees) |
| --- | --- |
| N1-C2-C3 | 178.4 |
| C2-C3-C4 | 121.8 |
| C3-C4-C5 | 179.3 |
| C4-C5-C6 | 124.0 |
| C5-C6-C7 | 111.3 |
| C6-C7-C8 | 118.3 |
| C6-C7-C10 | 118.2 |
| C8-C7-C10 | 88.3 |
| C7-C8-C9 | 88.3 |
| C8-C9-C10 | 88.3 |
| C9-C10-C7 | 88.3 |